# Electron affinities of radicals (calculated, gas phase, 298.15 K, ±0.02 eV)

{"radical": "[NH]CCOC(=O)CCF", "anion": "[NH-]CCOC(=O)CCF", "electron_affinity_ev": 1.112}
{"radical": "[NH]N(C(N)=O)C1CN(C(N)B(O)O)C(F)O1", "anion": "[NH-]N(C(N)=O)C1CN(C(N)B(O)O)C(F)O1", "electron_affinity_ev": 1.447}
{"radical": "NCC(N)C(=O)N[CH]C(N)=O", "anion": "NCC(N)C(=O)N[CH-]C(N)=O", "electron_affinity_ev": 1.482}
{"radical": "NC[C](N)C(=O)NCC(N)=O", "anion": "NC[C-](N)C(=O)NCC(N)=O", "electron_affinity_ev": 1.556}
{"radical": "N#C[CH]C1CC(=O)NC1=O", "anion": "N#C[CH-]C1CC(=O)NC1=O", "electron_affinity_ev": 2.115}
{"radical": "NCCOC(=O)[CH]CF", "anion": "NCCOC(=O)[CH-]CF", "electron_affinity_ev": 2.274}
{"radical": "[NH]C(B(O)O)N1CC(N(N)C(N)=O)OC1F", "anion": "[NH-]C(B(O)O)N1CC(N(N)C(N)=O)OC1F", "electron_affinity_ev": 2.345}
{"radical": "N#CC[C]1CC(=O)NC1=O", "anion": "N#CC[C-]1CC(=O)NC1=O", "electron_affinity_ev": 2.587}
{"radical": "N#CCC1[CH]C(=O)NC1=O", "anion": "N#CCC1[CH-]C(=O)NC1=O", "electron_affinity_ev": 2.646}
{"radical": "[NH]C(=O)N(N)C1CN(C(N)B(O)O)C(F)O1", "anion": "[NH-]C(=O)N(N)C1CN(C(N)B(O)O)C(F)O1", "electron_affinity_ev": 3.236}
{"radical": "[NH]C(=O)CNC(=O)C(N)CN", "anion": "[NH-]C(=O)CNC(=O)C(N)CN", "electron_affinity_ev": 3.264}
{"radical": "NCC(N)C(=O)[N]CC(N)=O", "anion": "NCC(N)C(=O)[N-]CC(N)=O", "electron_affinity_ev": 3.531}
{"radical": "N#CCC1CC(=O)[N]C1=O", "anion": "N#CCC1CC(=O)[N-]C1=O", "electron_affinity_ev": 4.533}